# Heats of reaction, calculated (gas phase, 298.15 K, from a machine-learned potential, ±3 kJ/mol)

reaction,type,heat of reaction (kJ/mol),Gibbs energy of reaction (kJ/mol)
O=C1CCCCN1C(F)(F)F + ClCl → O=C1CC(Cl)CCN1C(F)(F)F + Cl,chlorination of a saturated carbon,-126.5,-122.7
O=C1CCCCN1C(F)(F)F + ClCl → O=C1C(Cl)CCCN1C(F)(F)F + Cl,chlorination of a saturated carbon,-111.0,-107.8
O=C1CCCCN1C1CC1 + ClCl → O=C1CCC(Cl)CN1C1CC1 + Cl,chlorination of a saturated carbon,-127.6,-124.6
O=C1CCCCN1C1CC1 + ClCl → O=C1C(Cl)CCCN1C1CC1 + Cl,chlorination of a saturated carbon,-117.3,-114.4
O=C1CCCCN1C1CC1 + [H][H] → CCCN1CCCCC1=O,opening of the three-membered ring with hydrogen,-158.4,-127.3
O=C1CCCCN1C1CC1 + [H][H] → CC(C)N1CCCCC1=O,opening of the three-membered ring with hydrogen,-162.3,-129.3
O=C1CCCCN1Cl + ClCl → O=C1CCC(Cl)CN1Cl + Cl,chlorination of a saturated carbon,-122.5,-120.4
O=C1CCCCN1Cl + ClCl → O=C1CC(Cl)CCN1Cl + Cl,chlorination of a saturated carbon,-126.9,-123.9
O=C1CCCCN1F + ClCl → O=C1CC(Cl)CCN1F + Cl,chlorination of a saturated carbon,-125.4,-122.7
O=C1CCCCN1F + ClCl → O=C1CCC(Cl)CN1F + Cl,chlorination of a saturated carbon,-119.1,-116.5
O=C1CCCCN1O + ClCl → O=C1CC(Cl)CCN1O + Cl,chlorination of a saturated carbon,-126.8,-123.9
O=C1CCCCN1O + ClCl → O=C1CCC(Cl)CN1O + Cl,chlorination of a saturated carbon,-122.1,-120.2
O=C1CCCCN1[N+](=O)[O-] + ClCl → O=C1CC(Cl)CCN1[N+](=O)[O-] + Cl,chlorination of a saturated carbon,-124.5,-121.8
O=C1CCCCN1[N+](=O)[O-] + ClCl → O=C1CCC(Cl)CN1[N+](=O)[O-] + Cl,chlorination of a saturated carbon,-120.7,-118.1
O=CC1CCN(CO)C(=O)C1 + NO → O=C1CC(C=NO)CCN1CO + O,oxime formation,-55.5,-49.5
O=CC1CCN(CO)C(=O)C1 + ClCl → O=CC1CC(=O)N(CO)CC1Cl + Cl,chlorination of a saturated carbon,-120.7,-117.0
O=CC1CCN(CO)C(=O)C1 + C → C=O + CC1CCN(CO)C(=O)C1,exchange of groups with methane,36.8,32.7
O=CC1CCN(CO)C(=O)C1 + ClCl → O=CC1CC(=O)N(CO)C(Cl)C1 + Cl,chlorination of a saturated carbon,-134.4,-132.3
O=CC1CCN(Cl)C(=O)C1 + C#N → N#CC(O)C1CCN(Cl)C(=O)C1,addition of hydrogen cyanide to the carbonyl group,-59.0,-11.8
O=CC1CCN(Cl)C(=O)C1 + CN → CN=CC1CCN(Cl)C(=O)C1 + O,imine formation with methylamine,-25.9,-19.6
O=CC1CCN(Cl)C(=O)C1 + O → O=C1CC(C(O)O)CCN1Cl,hydration of the carbonyl group,-35.6,13.1
O=CC1CCN(Cl)C(=O)C1 + ClCl → O=CC1(Cl)CCN(Cl)C(=O)C1 + Cl,chlorination of a saturated carbon,-126.4,-122.6